# Conformers of N[C@H](C=O)C[C@@H]1CO1 (calculated, gas phase, atoms numbered as in the SMILES, hydrogens last, ±0.1 kcal/mol)

conformer: shape, ΔE (kcal/mol)
1: H9-N1-C2-C3 -57°; N1-C2-C3-O4 -3°; N1-C2-C5-C6 -79°; C2-C5-C6-C7 22°, 0.00
2: H9-N1-C2-C3 158°; N1-C2-C3-O4 148°; N1-C2-C5-C6 -70°; C2-C5-C6-C7 144°; hydrogen bond N1-H···O8 2.19 Å, 0.08
3: H9-N1-C2-C3 75°; N1-C2-C3-O4 -142°; N1-C2-C5-C6 -65°; C2-C5-C6-C7 145°, 0.26
4: H9-N1-C2-C3 52°; N1-C2-C3-O4 -6°; N1-C2-C5-C6 -64°; C2-C5-C6-C7 -94°, 0.29
5: H9-N1-C2-C3 -58°; N1-C2-C3-O4 -4°; N1-C2-C5-C6 60°; C2-C5-C6-C7 -95°, 0.64